**Calculated geometry and vibrations (gas phase, Å, at the energy minimum)**

C=C[C@@H](N/C=C/[SiH3])C(=O)O, C6H11NO2Si

21
C=C[C@@H](N/C=C/[SiH3])C(=O)O C6H11NO2Si
O 1.944 0.107 1.566
H 2.151 -0.434 -3.843
H 0.007 -1.191 0.911
H -1.934 -0.819 2.373
O 0.876 1.903 0.747
C -0.351 -0.166 1.014
H -0.256 1.635 3.146
H -1.359 0.368 -2.153
C -1.160 -0.068 2.280
H 1.028 -1.166 -0.984
N -1.196 0.133 -0.114
H -1.746 0.968 0.003
C 0.386 -0.750 -1.754
H -0.199 -0.287 -4.345
C -0.717 -0.067 -1.396
H 2.658 0.756 1.599
H -1.642 0.868 4.094
Si 0.816 -0.984 -3.527
H 0.836 -2.413 -3.910
C 0.868 0.747 1.071
C -1.008 0.861 3.220

Vibrational wavenumbers, cm⁻¹: 45, 58, 63, 105, 131, 153, 176, 211, 241, 275, 348, 444, 465, 500, 603, 624, 638, 657, 666, 701, 762, 808, 859, 894, 951, 954, 959, 985, 994, 1006, 1018, 1080, 1123, 1163, 1235, 1264, 1310, 1321, 1325, 1366, 1416, 1462, 1519, 1661, 1693, 1825, 2232, 2240, 2241, 3070, 3145, 3153, 3165, 3177, 3246, 3606, 3763
Zero-point energy: 425 kJ/mol
Entropy at 298.15 K (vibrations below 60 cm^-1 counted as 60): 456.9 J/(mol K)
Rotational constants (GHz): 2.190, 0.568, 0.506

C=C[C@@H](N/C=C\[SiH3])C(=O)O, C6H11NO2Si

21
C=C[C@@H](N/C=C\[SiH3])C(=O)O C6H11NO2Si
C -1.403 -0.806 -2.521
C -1.978 -0.890 0.902
C 2.467 0.733 0.090
C -0.833 -0.912 -0.088
N 0.308 -0.299 0.556
H -1.708 -0.261 -3.403
H -3.596 -1.734 1.280
H -1.461 0.862 -1.236
O -2.100 -0.080 1.782
H 0.061 0.431 1.208
H 2.990 3.294 0.895
H 1.089 2.234 1.904
C 1.473 -0.142 -0.163
H -1.210 -1.865 -2.630
H 3.330 0.649 -0.560
H 3.298 1.628 2.574
H -0.613 -1.954 -0.330
O -2.873 -1.856 0.651
Si 2.469 2.014 1.413
H 1.563 -0.846 -0.983
C -1.273 -0.201 -1.344

Vibrational wavenumbers, cm⁻¹: 32, 48, 65, 72, 73, 115, 189, 226, 306, 321, 355, 401, 439, 540, 594, 608, 653, 666, 679, 695, 746, 765, 795, 916, 951, 958, 961, 978, 982, 989, 1014, 1102, 1145, 1169, 1204, 1276, 1302, 1313, 1323, 1391, 1417, 1457, 1485, 1667, 1688, 1819, 2222, 2237, 2248, 3065, 3144, 3146, 3162, 3171, 3242, 3569, 3768
Zero-point energy: 424 kJ/mol
Entropy at 298.15 K (vibrations below 60 cm^-1 counted as 60): 464.7 J/(mol K)
Rotational constants (GHz): 1.790, 0.581, 0.476

C=C[C@@H](N/C=C/[SiH3])C(C)C, C8H17NSi

27
C=C[C@@H](N/C=C/[SiH3])C(C)C C8H17NSi
H 0.593 2.101 0.626
H 0.160 -2.385 -1.749
N -0.106 0.248 -1.221
H 2.357 4.528 -0.460
H 2.161 -0.500 2.542
C 1.003 -0.563 0.783
H 0.097 5.167 -0.116
C 0.186 1.583 -1.366
H 1.807 -0.954 0.170
C -0.263 -2.746 -0.811
H -1.951 -1.430 -0.725
H -0.777 -2.428 1.903
C -0.312 -0.357 0.082
C -1.086 -1.676 -0.100
H -0.635 -0.156 -1.974
H -0.930 0.309 0.700
C -1.604 -2.196 1.233
H -2.244 -1.462 1.724
C 0.533 2.455 -0.396
H -0.885 -3.614 -1.032
H 0.141 1.911 -2.399
H -2.184 -3.106 1.084
Si 0.961 4.189 -0.814
H 0.560 -3.080 -0.179
C 1.206 -0.311 2.074
H 0.791 4.371 -2.273
H 0.421 0.102 2.695

Vibrational wavenumbers, cm⁻¹: 43, 73, 79, 110, 112, 152, 209, 219, 232, 238, 258, 275, 349, 365, 378, 413, 479, 560, 608, 653, 667, 698, 803, 833, 883, 906, 938, 940, 951, 956, 977, 987, 994, 1006, 1026, 1045, 1085, 1166, 1191, 1216, 1239, 1260, 1307, 1315, 1334, 1367, 1374, 1378, 1409, 1426, 1460, 1494, 1502, 1509, 1516, 1523, 1660, 1690, 2223, 2231, 2234, 2977, 3006, 3034, 3037, 3111, 3112, 3114, 3116, 3139, 3149, 3163, 3169, 3235, 3624
Zero-point energy: 607 kJ/mol
Entropy at 298.15 K (vibrations below 60 cm^-1 counted as 60): 475.4 J/(mol K)
Rotational constants (GHz): 2.159, 0.493, 0.446

C=C[C@@H](N/C=C\[SiH3])C(C)C, C8H17NSi

27
C=C[C@@H](N/C=C\[SiH3])C(C)C C8H17NSi
Si -1.280 1.224 3.127
H 1.820 -1.268 0.668
C 1.685 -1.734 -0.310
H -0.939 -0.206 2.914
H 1.321 -1.189 -2.342
H -1.170 2.184 -0.585
H 2.242 1.111 -2.210
H 2.617 -2.245 -0.552
H -2.859 -2.082 -0.809
H -2.525 1.290 3.918
C 1.364 -0.687 -1.371
H -2.204 -0.845 0.395
H -0.194 1.807 3.944
C -0.024 -0.057 -1.156
N -0.105 0.584 0.142
C -1.122 -1.060 -1.405
C 2.446 0.381 -1.426
C -2.110 -1.345 -0.559
H -1.072 -1.574 -2.359
H 2.504 0.913 -0.477
H -2.097 2.954 1.445
C -1.497 2.055 1.501
H -0.028 -0.047 0.925
H -0.126 0.742 -1.898
H 0.898 -2.483 -0.229
H 3.419 -0.066 -1.626
C -0.964 1.641 0.332

Vibrational wavenumbers, cm⁻¹: 40, 58, 70, 81, 105, 116, 213, 215, 236, 253, 285, 311, 342, 358, 436, 506, 552, 566, 630, 660, 683, 700, 740, 793, 859, 925, 940, 945, 959, 960, 978, 980, 988, 1011, 1024, 1028, 1073, 1131, 1143, 1207, 1231, 1284, 1294, 1321, 1346, 1369, 1377, 1405, 1410, 1423, 1452, 1487, 1494, 1503, 1513, 1522, 1660, 1691, 2198, 2230, 2249, 3015, 3027, 3032, 3035, 3103, 3109, 3118, 3119, 3139, 3143, 3154, 3172, 3242, 3568
Zero-point energy: 607 kJ/mol
Entropy at 298.15 K (vibrations below 60 cm^-1 counted as 60): 478.1 J/(mol K)
Rotational constants (GHz): 1.535, 0.618, 0.552

C=C[C@@H](N/C=C/[SiH3])[S@@](C)=O, C6H13NOSSi

23
C=C[C@@H](N/C=C/[SiH3])[S@@](C)=O C6H13NOSSi
N -0.523 0.624 -0.188
H 3.085 2.715 1.059
C 1.817 0.420 0.441
Si 3.350 1.260 1.002
H 0.205 -1.108 -3.663
C -0.793 -0.763 -0.346
H 3.782 0.809 2.343
H -0.651 -2.414 -1.791
H 1.807 -0.652 0.276
H 4.483 1.017 0.084
H -1.990 0.144 1.967
H -1.279 1.243 -0.440
H 0.682 2.200 0.315
S -2.615 -0.952 -0.055
C -2.554 -0.756 1.728
H -2.100 -1.640 2.171
O -3.212 0.301 -0.587
C 0.690 1.122 0.200
H -0.303 -1.340 0.445
C -0.005 -0.640 -2.714
H 0.183 0.419 -2.616
H -3.585 -0.658 2.058
C -0.471 -1.350 -1.690

Vibrational wavenumbers, cm⁻¹: 12, 66, 84, 105, 115, 142, 176, 210, 214, 230, 255, 270, 322, 370, 461, 495, 520, 593, 634, 663, 675, 704, 780, 800, 869, 926, 950, 954, 955, 957, 973, 987, 991, 1011, 1022, 1098, 1134, 1182, 1252, 1265, 1318, 1328, 1345, 1363, 1444, 1456, 1470, 1531, 1653, 1691, 2227, 2236, 2237, 3031, 3044, 3142, 3151, 3154, 3161, 3161, 3166, 3254, 3568
Zero-point energy: 470 kJ/mol
Entropy at 298.15 K (vibrations below 60 cm^-1 counted as 60): 478.8 J/(mol K)
Rotational constants (GHz): 1.644, 0.479, 0.414

C=C[C@@H](N/C=C/[SiH3])[S@](C)=O, C6H13NOSSi

23
C=C[C@@H](N/C=C/[SiH3])[S@](C)=O C6H13NOSSi
C 0.878 0.686 -1.250
Si 0.058 0.471 -3.900
H -1.642 -2.535 0.809
H 0.691 0.839 4.128
H 0.351 -0.711 -4.737
C 0.274 -0.591 0.732
C -1.212 -0.471 0.814
H -3.093 -1.402 0.976
H 0.555 -1.544 0.263
H 0.385 1.577 2.530
C -2.025 -1.525 0.873
S 0.989 -0.731 2.432
H -1.600 0.539 0.864
O 2.422 -0.367 2.270
H 1.582 1.428 -1.609
C 0.206 0.712 3.163
H 1.854 0.676 0.528
C 0.049 0.061 -2.107
H -1.247 1.004 -4.347
H 1.096 1.497 -4.139
N 0.932 0.531 0.125
H -0.648 -0.672 -1.717
H -0.856 0.527 3.299

Vibrational wavenumbers, cm⁻¹: 45, 76, 93, 99, 114, 155, 184, 207, 219, 238, 255, 318, 332, 389, 422, 525, 564, 597, 648, 666, 687, 717, 809, 815, 892, 906, 948, 952, 953, 956, 967, 985, 998, 1024, 1085, 1096, 1156, 1223, 1242, 1269, 1307, 1328, 1335, 1365, 1458, 1463, 1468, 1522, 1661, 1681, 2231, 2240, 2241, 2985, 3053, 3148, 3153, 3160, 3162, 3166, 3174, 3244, 3477
Zero-point energy: 472 kJ/mol
Entropy at 298.15 K (vibrations below 60 cm^-1 counted as 60): 473.5 J/(mol K)
Rotational constants (GHz): 1.777, 0.461, 0.399